Bond lengths and angles (computed, isolated molecules, atoms numbered as in the SMILES, hydrogens last)

CC(=O)O[C@@H]1CCC[C@H](C(C)=O)N1:

bond,length (Å)
C1-C2,1.498
C2=O3,1.205
C2-O4,1.347
O4-C5,1.432
C5-C6,1.513
C6-C7,1.524
C7-C8,1.525
C8-C9,1.525
C9-C10,1.521
C10-C11,1.507
C10=O12,1.210
C9-N13,1.450
N13-C5,1.443

angle,value (degrees)
C1-C2-O3,125.3
C1-C2-O4,111.1
O3-C2-O4,123.6
C2-O4-C5,115.7
O4-C5-C6,106.6
O4-C5-N13,109.1
C6-C5-N13,110.0
C5-C6-C7,110.5
C6-C7-C8,110.9
C7-C8-C9,109.1
C8-C9-C10,114.5
C8-C9-N13,109.4
C10-C9-N13,109.3
C9-C10-C11,117.2

CC(=O)O[C@@H]1CCC[C@H](C(C)C)N1:

bond,length (Å)
C1-C2,1.498
C2=O3,1.207
C2-O4,1.342
O4-C5,1.438
C5-C6,1.508
C6-C7,1.521
C7-C8,1.524
C8-C9,1.523
C9-C10,1.531
C10-C11,1.526
C10-C12,1.526
C9-N13,1.468
N13-C5,1.445

angle,value (degrees)
C1-C2-O3,125.2
C1-C2-O4,111.1
O3-C2-O4,123.7
C2-O4-C5,116.0
O4-C5-C6,106.6
O4-C5-N13,109.1
C6-C5-N13,110.9
C5-C6-C7,109.5
C6-C7-C8,110.4
C7-C8-C9,111.1
C8-C9-C10,112.9
C8-C9-N13,108.8
C10-C9-N13,109.2
C9-C10-C11,111.4

CC(=O)O[C@@H]1CCC[C@@H](C)N1:

bond,length (Å)
C1-C2,1.501
C2=O3,1.209
C2-O4,1.338
O4-C5,1.477
C5-C6,1.514
C6-C7,1.524
C7-C8,1.524
C8-C9,1.521
C9-C10,1.515
C9-N11,1.462
N11-C5,1.421

angle,value (degrees)
C1-C2-O3,124.7
C1-C2-O4,111.5
O3-C2-O4,123.9
C2-O4-C5,115.2
O4-C5-C6,104.9
O4-C5-N11,113.4
C6-C5-N11,111.4
C5-C6-C7,111.1
C6-C7-C8,110.2
C7-C8-C9,110.8
C8-C9-C10,112.0
C8-C9-N11,108.6
C10-C9-N11,108.8
C9-N11-C5,115.7

CC(=O)O[C@@H]1CCC[C@@H](Cc2ccccc2)N1:

bond,length (Å)
C1-C2,1.501
C2=O3,1.209
C2-O4,1.338
O4-C5,1.478
C5-C6,1.513
C6-C7,1.524
C7-C8,1.524
C8-C9,1.521
C9-C10,1.534
C10-C11,1.505
C11:C12,1.396
C12:C13,1.390
C13:C14,1.391
C14:C15,1.390
C15:C16,1.391
C9-N17,1.461
N17-C5,1.421
C16:C11,1.395

angle,value (degrees)
C1-C2-O3,124.8
C1-C2-O4,111.4
O3-C2-O4,123.9
C2-O4-C5,115.4
O4-C5-C6,104.8
O4-C5-N17,113.4
C6-C5-N17,111.6
C5-C6-C7,110.9
C6-C7-C8,110.0
C7-C8-C9,110.7
C8-C9-C10,113.1
C8-C9-N17,109.0
C10-C9-N17,109.4
C9-C10-C11,114.8

CC(=O)O[C@@H]1CCC[C@@H](N(C)C)N1:

bond,length (Å)
C1-C2,1.500
C2=O3,1.205
C2-O4,1.343
O4-C5,1.446
C5-C6,1.522
C6-C7,1.521
C7-C8,1.526
C8-C9,1.524
C9-N10,1.457
N10-C11,1.459
N10-C12,1.454
C9-N13,1.463
N13-C5,1.438

angle,value (degrees)
C1-C2-O3,125.3
C1-C2-O4,110.8
O3-C2-O4,123.9
C2-O4-C5,115.9
O4-C5-C6,109.0
O4-C5-N13,105.5
C6-C5-N13,114.8
C5-C6-C7,111.0
C6-C7-C8,110.9
C7-C8-C9,109.8
C8-C9-N10,113.1
C8-C9-N13,112.3
N10-C9-N13,106.3
C9-N10-C11,110.5

CC(=O)O[C@@H]1CCC[C@H](N(C)C)N1:

bond,length (Å)
C1-C2,1.499
C2=O3,1.206
C2-O4,1.344
O4-C5,1.436
C5-C6,1.511
C6-C7,1.523
C7-C8,1.524
C8-C9,1.526
C9-N10,1.454
N10-C11,1.449
N10-C12,1.454
C9-N13,1.461
N13-C5,1.445

angle,value (degrees)
C1-C2-O3,125.2
C1-C2-O4,111.1
O3-C2-O4,123.7
C2-O4-C5,115.8
O4-C5-C6,106.6
O4-C5-N13,109.2
C6-C5-N13,110.9
C5-C6-C7,110.1
C6-C7-C8,109.9
C7-C8-C9,109.7
C8-C9-N10,116.6
C8-C9-N13,109.2
N10-C9-N13,107.3
C9-N10-C11,112.5